Geometry, calculated (isolated molecules, Å, at the energy minimum)

**N[C@H]1C[C@H]2C[C@H](C=O)OC[C@@H]([N+](=O)[O-])C[C@H]21, C10H16N2O4**

32
C10H16N2O4
N 1.00 -2.58 -2.03
H -2.66 0.86 1.88
C 0.17 2.00 1.28
H 1.41 2.44 -0.39
H -1.10 -1.99 -0.86
O 2.32 2.80 2.00
H 1.74 -3.06 -2.53
H -1.03 -0.29 -1.31
N -3.23 -0.95 0.13
H -2.00 1.44 0.35
H -0.11 1.70 -0.83
H 0.65 -1.50 0.94
C -0.86 -0.99 -0.49
H -0.40 2.94 1.23
O -3.87 -1.86 0.63
H 2.39 -2.06 -0.61
O -0.63 0.98 1.85
H 0.41 -2.14 -2.73
C 1.54 -1.61 -1.11
C -1.84 -0.69 0.63
H 1.23 0.17 -2.33
O -3.64 -0.22 -0.77
C 0.59 -1.01 -0.03
C 0.70 1.66 -0.11
H 2.22 0.30 0.55
H 1.08 1.87 3.29
C -1.84 0.74 1.17
C 1.39 0.31 -0.16
H -1.71 -1.38 1.46
C 1.90 -0.17 -1.54
C 1.29 2.24 2.27
H 2.92 0.06 -1.82

Rotational constants (GHz): 0.641, 0.427, 0.285

**N[C@H]1C[C@H]2C[C@H](C=O)OC[C@@H]([N+](=O)[O-])C[C@@H]21, C10H16N2O4**

32
C10H16N2O4
H -1.64 -2.51 1.61
H -0.21 1.94 -0.48
O 3.53 2.43 0.06
C -1.93 -0.68 -2.82
C -1.90 0.04 -0.41
H -2.88 -0.45 -0.45
H 0.90 -1.97 3.76
H -0.60 -1.68 -0.50
C -1.15 -1.54 1.59
H 0.46 -0.41 3.60
H -2.08 1.31 -2.14
C -1.53 0.41 -1.84
H -1.23 -0.82 -3.66
H -1.68 -0.84 2.24
N 0.95 -1.17 3.15
H 0.56 2.53 -1.96
H -2.01 0.93 0.21
C 1.68 -0.15 -0.02
C 1.76 1.17 -0.79
H 1.73 -0.95 -0.75
H 2.57 -0.24 0.61
C -0.87 -0.89 0.21
C 0.37 -1.45 1.85
H 0.19 0.61 1.35
H 0.86 -2.34 1.45
O 1.56 2.79 0.89
N 2.33 2.23 0.12
H 2.50 1.09 -1.59
C 0.43 -0.32 0.82
C 0.42 1.66 -1.32
O -0.14 0.59 -2.06
O -2.94 -1.33 -2.72

Rotational constants (GHz): 0.673, 0.424, 0.291

**N[C@H]1C[C@H]2C[C@H](N)[C@H](C(=O)O)C[C@H]2O1, C9H16N2O3**

30
C9H16N2O3
N 2.53 0.78 0.03
C -0.09 0.35 1.40
H -1.50 0.49 3.05
N -2.75 -1.88 1.32
O -1.91 -0.07 0.03
C -0.18 1.23 -1.03
C -1.19 -0.22 2.29
H 0.05 -0.80 -1.66
C 1.67 -0.34 -0.32
H -3.49 -2.03 0.65
H -1.41 1.86 0.60
H -3.24 0.08 1.59
H 2.24 -1.21 -0.66
C 0.84 -0.75 0.89
H -1.98 -2.47 1.05
O 2.64 0.38 -2.87
H 0.49 1.13 1.89
H 3.10 0.54 0.83
O 0.59 0.61 -3.74
C 0.71 0.05 -1.44
H 0.44 2.11 -0.87
H 1.15 0.80 -4.51
H 3.17 0.95 -0.74
H -0.90 1.45 -1.81
H 1.50 -1.07 1.70
C 1.44 0.36 -2.72
C -2.36 -0.51 1.33
H 0.25 -1.63 0.62
C -0.92 0.94 0.26
H -0.88 -1.13 2.81

Rotational constants (GHz): 1.341, 0.452, 0.390